# Isomers (computed, isolated molecules, 298.15 K, ±0.009 eV)

## C5H11O2P

isomer: ΔH relative to the lowest isomer listed (eV)
CP(C)/C=C/COO: 0.054
CP(C)/C=C\COO: 0.000

## C5H9NO

C/C=C\C(=O)CN: 0.088
C/C=C/C(=O)CN: 0.000

## C7H10O3

O=C(/C=C(/O)C1CC1)CO: 0.336
O=C(/C=C(\O)C1CC1)CO: 0.000

## C5H12O4S2

C[S@@](=O)[C@@H](CO)CS(C)(=O)=O: 0.022
C[S@@](=O)[C@H](CO)CS(C)(=O)=O: 0.000

## C5H8O2

C/C(O)=C\[C@@H]1CO1: 0.253
C/C(O)=C/[C@@H]1CO1: 0.000

## C10H11NO4S

C[S@@](=O)/C=C/[C@@H](O)c1ccc([N+](=O)[O-])cc1: 0.024
C[S@@](=O)/C=C/[C@H](O)c1ccc([N+](=O)[O-])cc1: 0.024
C[S@@](=O)/C=C\[C@H](O)c1ccc([N+](=O)[O-])cc1: 0.014
C[S@@](=O)/C=C\[C@@H](O)c1ccc([N+](=O)[O-])cc1: 0.000

## C12H9F3O3

O=C/C=C\C(=O)OCc1ccc(C(F)(F)F)cc1: 0.104
O=C/C=C/C(=O)OCc1ccc(C(F)(F)F)cc1: 0.000

## C14H18N4O3S

NC(=O)C(=O)N1CCCO[C@@H]2NC[C@]21Nc1cccc(S)c1: 0.191
NC(=O)C(=O)N1CCCO[C@@H]2NC[C@@]21Nc1cccc(S)c1: 0.000